A relaxed molecule, calculated positions (Å). Atoms in the order of the SMILES, hydrogens last

CC(C)(C)C=C=COc1ccccc1:

Bonds of each atom but hydrogen, with their lengths:
C1: C2 1.531, H15 1.091, H16 1.091, H17 1.092
C2: C1 1.531, C3 1.529, C4 1.523, C5 1.513
C3: C2 1.529, H18 1.091, H19 1.092, H20 1.090
C4: C2 1.523, H21 1.090, H22 1.089, H23 1.091
C5: C2 1.513, C6 1.309, H24 1.088
C6: C5 1.309, C7 1.309
C7: C6 1.309, O8 1.382, H25 1.080
O8: C7 1.382, C9 1.384
C9: O8 1.384, C10 1.388, C14 1.388
C10: C9 1.388, C11 1.390, H26 1.081
C11: C10 1.390, C12 1.391, H27 1.081
C12: C11 1.391, C13 1.392, H28 1.081
C13: C12 1.392, C14 1.391, H29 1.081
C14: C9 1.388, C13 1.391, H30 1.081

Double bonds: C5=C6, C6=C7
Aromatic bonds: C9:C10, C9:C14, C10:C11, C11:C12, C12:C13, C13:C14

atom x y z
C1 -1.889 -0.067 1.108
C2 -0.743 0.787 1.657
C3 -1.282 1.749 2.716
C4 0.324 -0.114 2.265
C5 -0.191 1.598 0.505
C6 1.019 1.505 0.014
C7 2.223 1.371 -0.483
O8 2.586 0.464 -1.460
C9 1.578 -0.402 -1.845
C10 0.686 -0.025 -2.839
C11 -0.306 -0.916 -3.232
C12 -0.402 -2.168 -2.634
C13 0.502 -2.534 -1.641
C14 1.496 -1.648 -1.240
H15 -2.662 0.559 0.659
H16 -1.523 -0.757 0.346
H17 -2.347 -0.646 1.912
H18 -0.479 2.361 3.129
H19 -2.033 2.417 2.289
H20 -1.747 1.193 3.530
H21 1.162 0.472 2.641
H22 0.706 -0.815 1.524
H23 -0.099 -0.683 3.094
H24 -0.893 2.291 0.045
H25 3.069 1.967 -0.175
H26 0.778 0.954 -3.288
H27 -1.003 -0.631 -4.007
H28 -1.174 -2.859 -2.943
H29 0.433 -3.509 -1.179
H30 2.210 -1.909 -0.472